## Tautomers, calculated (gas phase, 298.15 K, ±3 kJ/mol)

tautomer A                          tautomer B                           ΔH (A to B) (kJ/mol)  ΔG (A to B) (kJ/mol)  B at equilibrium (%)
COc1ccc(C(O)C(=O)C[N+](=O)[O-])cc1  COc1ccc(C(O)=C(O)C[N+](=O)[O-])cc1   4                     6                     9
COc1ccc(C(O)C(=O)C[N+](=O)[O-])cc1  COc1ccc(C(=O)C(O)=C[NH+]([O-])O)cc1  85                    86                    <1
COc1ccc(C(O)C(=O)C[N+](=O)[O-])cc1  COc1ccc(C(O)C(O)=C=[N+]([O-])O)cc1   194                   192                   <1
COc1ccc(C(O)C(=O)C[N+](=O)[O-])cc1  COc1ccc(C(O)C(O)=C[N+](=O)[O-])cc1   4                     7                     5